# Enthalpies of isomers (calculated, gas phase, 298.15 K)

## C16H22FN3O2 (±0.3 kcal/mol)

isomer: enthalpy above the lowest of these (kcal/mol)
CC(C)(C)[C@]12COCC[C@H]1[C@H](C(=O)Nc1ncncc1F)C2: 0.0
CC(C)(C)[C@]12COCC[C@H]1[C@@H](C(=O)Nc1ncncc1F)C2: 1.4
CC(C)(C)[C@]12COCC[C@@H]1[C@@H](C(=O)Nc1ncncc1F)C2: 16.9
CC(C)(C)[C@]12COCC[C@@H]1[C@H](C(=O)Nc1ncncc1F)C2: 23.1

## C8H10F2 (±0.2 kcal/mol)

C=CC/C=C/C=C/C(F)F: 0.0
C=CC/C=C\C=C\C(F)F: 1.5
C=CC/C=C/C=C\C(F)F: 1.9
C=CC/C=C\C=C/C(F)F: 3.6

## C7H6O4 (±0.5 kcal/mol)

CC(=O)c1cocc1C(=O)O: 0.0
CC(=O)c1ccc(C(=O)O)o1: 0.4
O=C(O)Cc1cc(=O)cco1: 3.9
CC(=O)Oc1cc(=O)cco1: 12.9
CC(=O)Oc1ccc(C=O)o1: 17.0
COC(=O)c1ccc(C=O)o1: 18.0
COC(=O)c1cc(=O)cco1: 18.2
COC(=O)c1cocc1C=O: 18.5
CC(=O)Oc1cocc1C=O: 21.2
C=C/C=C(\C=O)C(=O)C(=O)O: 25.7
CC#CC(=O)C(=O)OC(C)=O: 37.9
O=C(OO)c1ccc(O)cc1: 45.9